**Calculated interaction energies (gas phase, molecules kept rigid in the shapes that they have in contact, zero with the same shapes far apart, machine-learned potential, ±0.1 kcal/mol)**

**CC(C)=O (acetone) and CBr (bromomethane), C···Br**

distance (Å),interaction energy (kcal/mol)
3.15,-2.2
3.35,-4.1
3.55,-4.5
3.75,-4.3
3.95,-3.8
4.25,-3.0
4.55,-2.3
5.05,-1.5
5.55,-1.0
6.55,-0.5
7.55,-0.3
9.55,-0.1

**CNC(C)=O (N-methylacetamide) and CS(C)=O (dimethyl sulfoxide), C···S**

distance (Å),interaction energy (kcal/mol)
3.40,-5.5
3.60,-8.8
3.80,-9.6
4.00,-9.1
4.20,-8.2
4.50,-6.6
4.80,-5.1
5.30,-3.4
5.80,-2.3
6.80,-1.2
7.80,-0.7
9.80,-0.3

**C1CCCC1 (cyclopentane) and CC(C)C (isobutane), C···C**

distance (Å),interaction energy (kcal/mol)
3.44,-1.0
3.64,-2.1
3.84,-2.4
4.04,-2.2
4.24,-1.9
4.54,-1.4
4.84,-1.0
5.34,-0.6
5.84,-0.4
6.84,-0.1
7.84,-0.1
9.84,0.0

**N=C=NCC=O and F (hydrogen fluoride), N···H**

distance (Å),interaction energy (kcal/mol)
1.37,-1.3
1.57,-7.6
1.77,-8.9
1.97,-8.2
2.17,-7.0
2.47,-5.1
2.77,-3.6
3.27,-2.1
3.77,-1.2
4.77,-0.5
5.77,-0.3
7.77,-0.1

**[Cl-] (chloride) and c1cnc[nH]1, Cl···H**

distance (Å),interaction energy (kcal/mol)
1.60,-17.9
1.80,-25.4
2.00,-27.1
2.20,-26.1
2.40,-24.1
2.70,-20.6
3.00,-17.4
3.50,-13.2
4.00,-10.3
5.00,-6.7
6.00,-4.7
8.00,-2.7

**CC1=NOCC1 and CCl (chloromethane), C···Cl**

distance (Å),interaction energy (kcal/mol)
3.08,-2.7
3.28,-4.8
3.48,-5.3
3.68,-5.0
3.88,-4.5
4.18,-3.6
4.48,-2.7
4.98,-1.8
5.48,-1.2
6.48,-0.6
7.48,-0.3
9.48,-0.1